## Calculated reaction enthalpies from bond strengths (isolated molecules, 298.15 K, bond dissociation enthalpies in kcal/mol, machine-learned potential, ±0.5 kcal/mol)

C#CC(O)C(=O)OCNC(C)=O + hydrogen chloride, Cl → C#CC(O)C(=O)OCCl + acetamide, CC(N)=O; broken C-N in C#CC(O)C(=O)OCNC(C)=O 99.6, Cl-H in hydrogen chloride, Cl 103.0; formed C-Cl in C#CC(O)C(=O)OCCl 82.2, N-H in acetamide, CC(N)=O 111.6; ΔH 202.6 - 193.8 = 8.8 kcal/mol

C[N+](C)([O-])CCC(F)(F)F + water, O → OC(F)(F)F + CC[N+](C)(C)[O-]; broken C-C in C[N+](C)([O-])CCC(F)(F)F 100.4, O-H in water, O 118.6; formed C-O in OC(F)(F)F 114.6, C-H in CC[N+](C)(C)[O-] 101.6; ΔH 219.0 - 216.2 = 2.8 kcal/mol

NCC(Cl)OC(F)(F)F + water, O → NCC(O)Cl + OC(F)(F)F; broken C-O in NCC(Cl)OC(F)(F)F 96.6, O-H in water, O 118.6; formed C-O in NCC(O)Cl 99.6, O-H in OC(F)(F)F 119.5; ΔH 215.2 - 219.1 = -3.9 kcal/mol